## Binding of pairs of molecules (computed, gas phase, best geometry found, against the relaxed molecules far apart, machine-learned potential, ±0.4 kJ/mol)

pair: energy gained on contact (kJ/mol) | closest contact
C1CC1[C@@H]1CO1 with benzonitrile (N#Cc1ccccc1): 21 | O···H 2.29 Å
hydrogen chloride (Cl) with aniline (Nc1ccccc1): 29 | H···N 1.84 Å
CP(C)/C=N/O with methanol (CO): 23 | O···H 1.98 Å